**Electron affinities of radicals, computed (gas phase, 298.15 K, ±2 kJ/mol)**

radical: anion; electron affinity (kJ/mol)
[CH2]C(=O)Cc1cc([Si](C)(C)C)[nH]n1: [CH2-]C(=O)Cc1cc([Si](C)(C)C)[nH]n1; 186.0
CC(=O)[CH]c1cc([Si](C)(C)C)[nH]n1: CC(=O)[CH-]c1cc([Si](C)(C)C)[nH]n1; 189.1
CC(=O)CC1=N[N]C([Si](C)(C)C)=C1: CC(=O)Cc1cc([Si](C)(C)C)[n-]n1; 318.4